Computed positions (Å) and forces (eV/Å, ±0.009), a distorted molecule. Atoms in the order of the SMILES, hydrogens last

C=C[C@@H](C)S/C=C\NC(C)=O

Energy above the relaxed shape: 0.338 eV

atom x y z Fx Fy Fz
C1 2.216 -0.184 0.749 0.638 -0.134 -1.142
C2 1.265 -1.091 0.637 -0.808 -0.413 -0.149
C3 1.033 -1.922 -0.562 0.466 -0.172 -1.459
C4 0.785 -3.403 -0.275 2.253 0.242 0.071
S5 -0.459 -1.387 -1.513 0.377 1.114 0.187
C6 0.068 0.276 -1.977 0.226 -1.892 -1.174
C7 -0.372 1.362 -1.372 0.815 2.746 -0.941
N8 -1.175 1.415 -0.287 -0.847 -0.229 1.215
C9 -1.503 2.560 0.401 1.183 1.725 -1.348
C10 -2.294 2.369 1.625 -1.715 -0.950 0.530
O11 -1.123 3.676 0.027 -0.453 -1.327 0.367
H12 2.941 0.025 -0.032 -0.168 -0.251 -0.052
H13 2.323 0.389 1.609 0.067 0.899 1.426
H14 0.528 -1.217 1.421 0.053 -0.024 0.221
H15 1.888 -1.788 -1.284 -0.702 -0.253 0.736
H16 0.634 -3.954 -1.199 -0.018 -0.055 0.045
H17 -0.046 -3.521 0.370 -0.871 -0.198 0.635
H18 1.709 -3.780 0.247 -0.978 0.074 -0.486
H19 0.680 0.324 -2.894 -0.376 0.182 0.755
H20 -0.094 2.398 -1.725 -0.212 -1.358 0.338
H21 -1.474 0.542 0.101 -0.113 -0.349 0.065
H22 -1.652 2.261 2.481 0.393 -0.036 0.306
H23 -2.947 3.224 1.808 0.222 -0.065 -0.172
H24 -2.938 1.453 1.574 0.568 0.724 0.027